Distorted molecules: computed positions (Å), displacements from the relaxed shape (Å), forces (eV/Å, ±0.009) and work on the way back, half of force times distance (eV); atoms in the order of the SMILES, hydrogens last

CC(=O)CC(=O)CCC(=O)CC(=O)O:

C1: at (-3.955, 0.411, 1.061); moved by (0.023, 0.053, 0.063); force (-1.879, -2.458, -1.166); work (0.123)
C2: at (-3.348, 0.346, -0.283); moved by (-0.046, 0.047, 0.056); force (2.588, -1.465, -1.945); work (0.148)
O3: at (-3.430, 1.149, -1.195); moved by (0.023, 0.013, 0.004); force (-0.559, -0.140, 1.067); work (0.005)
C4: at (-2.343, -0.908, -0.554); moved by (-0.009, -0.045, 0.000); force (0.605, 2.754, -0.221); work (0.065)
C5: at (-0.890, -0.352, -0.207); moved by (0.059, -0.015, 0.020); force (-6.011, -0.380, -7.126); work (0.246)
O6: at (-0.482, -0.380, 0.837); moved by (0.014, 0.036, -0.057); force (3.495, -0.637, 9.006); work (0.244)
C7: at (-0.208, 0.314, -1.293); moved by (-0.006, -0.027, 0.054); force (0.545, 0.792, -2.491); work (0.080)
C8: at (1.075, 0.888, -0.801); moved by (-0.007, -0.077, 0.038); force (0.731, 4.274, -0.539); work (0.177)
C9: at (2.011, -0.109, -0.284); moved by (-0.030, -0.027, 0.044); force (1.377, 0.621, -0.002); work (0.029)
O10: at (2.127, -1.180, -0.824); moved by (0.038, 0.005, 0.019); force (0.004, -1.543, -0.271); work (0.006)
C11: at (2.932, 0.322, 0.822); moved by (0.015, 0.009, -0.009); force (-1.606, -0.658, 1.000); work (0.020)
C12: at (4.094, -0.538, 1.162); moved by (-0.065, -0.022, 0.029); force (7.623, 0.787, 2.968); work (0.213)
O13: at (5.102, -0.110, 1.865); moved by (0.072, -0.031, 0.032); force (-4.755, -0.565, -2.291); work (0.199)
O14: at (4.294, -1.770, 0.687); moved by (0.084, -0.027, 0.070); force (-4.515, 1.059, -2.226); work (0.282)
H15: at (-3.254, 0.239, 1.836); moved by (-0.024, -0.033, 0.048); force (0.773, 0.177, 0.704); work (-0.005)
H16: at (-4.659, -0.522, 1.096); moved by (-0.010, -0.026, -0.004); force (0.979, 1.672, 0.050); work (0.027)
H17: at (-4.523, 1.299, 1.101); moved by (0.014, 0.016, 0.005); force (-0.597, 0.948, 0.603); work (-0.005)
H18: at (-2.538, -1.711, 0.093); moved by (0.019, -0.021, -0.021); force (-0.317, -1.167, 0.634); work (-0.003)
H19: at (-2.331, -1.138, -1.621); moved by (0.061, 0.031, -0.025); force (-0.455, -0.145, 0.247); work (0.019)
H20: at (-0.848, 1.075, -1.788); moved by (0.019, -0.003, 0.016); force (0.198, -0.455, 0.458); work (-0.006)
H21: at (-0.002, -0.427, -2.073); moved by (-0.007, -0.017, 0.037); force (-0.047, 0.030, 0.032); work (-0.001)
H22: at (1.656, 1.483, -1.659); moved by (0.062, -0.013, -0.013); force (-1.113, -1.447, 1.549); work (0.035)
H23: at (0.915, 1.745, -0.031); moved by (0.034, 0.056, 0.019); force (0.099, -1.621, -1.070); work (0.054)
H24: at (3.227, 1.356, 0.652); moved by (0.004, 0.002, -0.088); force (-0.011, -0.093, 0.560); work (0.025)
H25: at (2.240, 0.172, 1.707); moved by (-0.031, -0.095, -0.007); force (0.674, 0.913, -0.550); work (0.052)
H26: at (3.436, -1.767, 0.041); moved by (-0.005, 0.094, 0.018); force (2.174, -1.254, 1.018); work (0.055)

Sum of the work: 2.085 eV. Energy above the relaxed shape: 2.133 eV

C=C/C=C\[C@@H](OC=C)OC(F)(F)F:

C1: at (-0.444, 2.458, -2.644); moved by (-0.016, -0.018, 0.070); force (1.317, 1.109, -2.428); work (0.105)
C2: at (-0.228, 1.535, -1.763); moved by (-0.001, -0.002, 0.020); force (0.413, -0.601, 1.023); work (-0.011)
C3: at (1.030, 0.861, -1.721); moved by (0.022, 0.090, -0.009); force (-0.227, -3.822, 2.508); work (0.186)
C4: at (1.273, -0.222, -0.878); moved by (-0.032, -0.025, -0.043); force (0.808, 1.844, 0.077); work (0.038)
C5: at (0.457, -0.736, 0.273); moved by (0.064, -0.035, 0.046); force (-4.831, 2.168, -3.593); work (0.275)
O6: at (0.441, -2.087, 0.150); moved by (0.015, -0.002, -0.017); force (-0.822, -1.417, 0.999); work (0.013)
C7: at (-0.601, -2.739, 0.798); moved by (-0.036, 0.040, -0.011); force (-0.620, -2.606, -0.025); work (0.041)
C8: at (-1.652, -2.313, 1.542); moved by (-0.119, -0.012, -0.043); force (5.063, 4.041, -2.524); work (0.271)
O9: at (0.806, -0.388, 1.539); moved by (-0.085, -0.037, -0.007); force (1.702, 0.373, 1.426); work (0.084)
C10: at (0.525, 0.841, 1.981); moved by (-0.002, 0.003, -0.057); force (-1.039, -1.080, 2.862); work (0.082)
F11: at (0.998, 1.836, 1.317); moved by (0.016, -0.031, -0.005); force (0.367, 0.737, -0.976); work (0.006)
F12: at (-0.806, 0.998, 2.142); moved by (0.003, 0.013, 0.047); force (-0.125, 0.289, -0.818); work (0.018)
F13: at (0.988, 0.896, 3.240); moved by (-0.013, -0.046, -0.025); force (0.471, 0.085, -0.427); work (0.000)
H14: at (-1.324, 2.978, -2.732); moved by (0.022, -0.066, 0.021); force (-2.022, 1.072, 0.029); work (0.057)
H15: at (0.286, 2.692, -3.413); moved by (-0.042, -0.003, 0.043); force (0.097, -0.020, 0.192); work (-0.002)
H16: at (-1.011, 1.352, -1.064); moved by (-0.008, 0.002, -0.013); force (-0.175, -0.430, 0.605); work (0.004)
H17: at (1.759, 0.997, -2.476); moved by (-0.001, -0.035, -0.029); force (0.531, 0.605, -0.630); work (0.002)
H18: at (2.239, -0.698, -0.825); moved by (-0.029, -0.008, 0.042); force (0.360, -0.007, -0.661); work (0.019)
H19: at (-0.668, -0.327, 0.094); moved by (-0.040, 0.007, -0.044); force (2.146, -0.899, 0.463); work (0.056)
H20: at (-0.535, -3.867, 0.625); moved by (-0.071, -0.036, 0.035); force (0.238, 1.830, -0.025); work (0.042)
H21: at (-2.230, -2.997, 1.949); moved by (0.015, 0.006, -0.038); force (-2.814, -2.823, 1.764); work (0.063)
H22: at (-1.605, -1.258, 1.819); moved by (0.034, 0.004, -0.031); force (-0.836, -0.448, 0.161); work (0.018)

Sum of the work: 1.367 eV. Energy above the relaxed shape: 1.376 eV